# Geometry of C#C[C@@H]1C[C@H](S)O[C@@H]2C[C@](N)(F)C[C@@H]12, C10H14FNOS (calculated, gas phase, Å, at the energy minimum)

28
C#C[C@@H]1C[C@H](S)O[C@@H]2C[C@](N)(F)C[C@@H]12
C -0.5163 -1.7875 -2.0498
C -1.2526 -2.4785 -2.7085
H -2.2545 3.4142 -0.2448
C -0.3023 1.4184 1.6005
H 2.0337 -2.3642 -1.1682
H -0.6773 0.7904 2.4068
C 2.2432 -1.0191 0.4906
H 0.8464 -2.6002 0.1127
H -2.3051 0.6045 -0.9446
H -0.8688 1.5510 -1.3813
C 0.5920 0.5855 0.7031
H -1.6227 3.7298 1.2368
F -2.6686 1.3998 1.3177
C -1.3336 0.9486 -0.5992
H 1.1931 1.2465 0.0593
C -1.4711 1.8025 0.6750
C -0.3971 -0.1694 -0.1691
H -1.8978 -3.0844 -3.2946
H 0.1919 2.2906 2.0209
C 1.3852 -1.8456 -0.4641
H 0.9024 -0.2715 -1.8615
O 1.4580 -0.2766 1.4110
N -1.5000 3.1907 0.3903
H -0.9389 -0.8664 0.4782
H 2.5102 -2.8859 1.8792
C 0.3620 -0.9716 -1.2145
H 2.8690 -0.3254 -0.0864
S 3.4194 -2.0261 1.4045

Rotational constants (GHz): 0.831, 0.416, 0.301